# Electron affinities of radicals (computed, gas phase, 298.15 K, ±0.5 kcal/mol)

| radical | anion | electron affinity (kcal/mol) |
| --- | --- | --- |
| CCCC=C[O] | CCCC=C[O-] | 40.5 |
| CC(=O)[CH]C1C=CC1 | CC(=O)[CH-]C1C=CC1 | 41.2 |
| [CH2]C(=O)CC1C=CC1 | [CH2-]C(=O)CC1C=CC1 | 43.9 |
| N#CCC([NH])CC#N | N#CCC([NH-])CC#N | 46.8 |
| N#C[CH]C(N)CC#N | N#C[CH-]C(N)CC#N | 49.3 |
| NC(=O)[CH]C#CCC(F)(F)F | NC(=O)[CH-]C#CCC(F)(F)F | 49.7 |
| [NH]C(=O)CC#CCC(F)(F)F | [NH-]C(=O)CC#CCC(F)(F)F | 73.4 |